Distorted molecules, computed positions (Å) and forces (eV/Å, ±0.009). Atoms in the order of the SMILES, hydrogens last

# C=C[C@H](F)S/C=C\SC

Energy above the relaxed shape: 3.070 eV

atom x y z Fx Fy Fz
C1 -1.419 -2.886 -0.800 -1.886 -9.726 5.521
C2 -1.136 -2.045 -1.612 -1.875 11.022 -4.873
C3 0.132 -1.503 -2.091 -0.992 0.126 4.862
F4 1.057 -2.395 -1.834 2.834 -1.646 0.627
S5 0.509 0.180 -1.554 0.113 0.160 1.168
C6 0.514 -0.017 0.244 0.195 -1.089 -1.399
C7 0.481 0.960 1.125 -0.290 1.726 -2.751
S8 0.374 2.609 0.487 0.562 0.519 2.926
C9 0.837 3.412 2.356 -3.992 3.264 -6.403
H10 -2.434 -3.191 -0.534 0.300 0.632 0.153
H11 -0.710 -3.698 -0.682 0.299 0.021 0.868
H12 -1.995 -1.260 -1.743 1.519 -1.222 -0.489
H13 0.008 -1.435 -3.039 -0.217 0.971 -6.549
H14 0.680 -1.021 0.543 -0.135 -0.850 0.279
H15 0.485 0.888 2.153 0.148 -0.583 1.869
H16 0.005 3.182 2.894 -1.526 -1.366 2.034
H17 0.592 4.457 1.971 1.163 -0.954 1.012
H18 1.786 3.171 2.486 3.783 -1.004 1.150

# C/N=C(\CCCl)[S@](C)=O

Energy above the relaxed shape: 4.311 eV

atom x y z Fx Fy Fz
C1 -1.291 -1.036 -2.007 0.109 3.099 2.600
N2 -0.279 0.130 -1.581 -2.274 -6.130 -12.433
C3 -0.202 0.524 -0.524 0.865 3.503 13.229
C4 -0.993 0.206 0.785 -7.253 4.509 -3.894
C5 -0.583 -0.453 1.938 7.627 -0.279 0.876
Cl6 0.025 -2.080 1.392 -0.097 -0.270 0.436
S7 1.091 1.811 -0.114 -2.348 0.573 -8.453
C8 2.298 0.736 -0.329 6.801 -5.205 3.856
O9 0.983 2.183 1.192 -0.665 2.216 8.514
H10 -1.233 -1.851 -1.279 0.011 0.183 -0.345
H11 -1.086 -1.280 -2.994 0.661 -0.634 -1.517
H12 -2.284 -0.530 -1.987 0.582 -0.615 0.122
H13 -2.109 -0.161 0.444 2.698 0.000 0.403
H14 -1.474 1.271 1.088 1.630 -1.771 -0.265
H15 -1.192 -0.579 2.734 -2.362 -0.390 2.047
H16 0.434 0.094 2.365 -2.546 -1.368 -0.922
H17 3.395 1.161 0.015 -2.689 -0.571 -1.588
H18 2.368 -0.269 0.462 -0.961 2.675 -1.396
H19 2.268 0.133 -1.205 0.210 0.477 -1.270

# CP(C)/C=C(/C1CC1)C(F)(F)F

Energy above the relaxed shape: 0.239 eV

atom x y z Fx Fy Fz
C1 2.270 1.463 0.209 -0.081 -0.039 -0.052
P2 1.864 0.046 1.309 -0.396 -0.514 -0.294
C3 2.934 -1.225 0.522 0.176 0.017 0.061
C4 0.289 -0.594 0.552 -1.064 5.428 2.039
C5 -0.915 0.077 0.515 1.219 -1.444 -0.308
C6 -2.102 -0.530 -0.145 -0.081 0.098 -0.016
C7 -2.453 -0.114 -1.552 -0.023 -0.037 0.007
C8 -1.949 -1.503 -1.275 -0.024 0.018 0.016
C9 -1.181 1.450 1.066 0.226 -0.063 0.059
F10 -1.216 2.375 0.092 -0.007 -0.049 0.008
F11 -0.266 1.855 1.952 -0.007 0.007 0.010
F12 -2.369 1.499 1.685 0.039 -0.038 -0.053
H13 2.151 1.202 -0.842 0.004 0.007 -0.024
H14 3.308 1.743 0.390 0.004 -0.018 0.021
H15 1.643 2.318 0.442 -0.008 0.016 0.006
H16 3.974 -0.999 0.753 0.022 -0.033 -0.026
H17 2.705 -2.204 0.942 0.000 0.015 -0.005
H18 2.813 -1.261 -0.562 -0.006 0.006 0.009
H19 0.325 -1.517 0.171 0.029 -3.383 -1.427
H20 -2.947 -0.688 0.510 -0.032 -0.009 0.002
H21 -1.776 0.569 -2.040 0.013 0.014 -0.016
H22 -3.496 0.019 -1.792 -0.012 0.002 -0.010
H23 -0.952 -1.742 -1.610 0.005 -0.004 -0.007
H24 -2.653 -2.319 -1.323 0.004 0.004 -0.001

# C#CCc1ccc(-c2ccc(OC)cc2)s1

Energy above the relaxed shape: 7.554 eV

atom x y z Fx Fy Fz
C1 5.046 0.670 4.168 12.066 2.159 1.256
C2 3.944 0.466 4.039 -7.452 -1.509 -1.990
C3 2.600 0.171 3.768 -3.017 -0.381 8.776
C4 2.017 0.161 2.539 4.615 0.776 -8.383
C5 2.868 0.329 1.339 -3.135 -0.621 -1.187
C6 2.175 0.174 -0.010 -4.800 -0.722 10.599
C7 0.652 0.017 0.341 6.211 0.422 -1.329
C8 -0.395 -0.119 -0.622 0.718 -1.235 -2.676
C9 -1.767 0.291 -0.238 4.119 -1.698 -2.598
C10 -2.706 0.199 -1.172 1.800 -1.603 -5.394
C11 -2.346 -0.284 -2.664 0.427 0.022 4.890
O12 -3.283 -0.506 -3.587 0.467 -0.090 0.197
C13 -4.566 -0.266 -3.197 -3.682 3.094 -2.788
C14 -1.115 -0.797 -2.946 2.874 4.117 9.004
C15 0.094 -0.719 -1.981 -16.976 4.555 4.008
S16 0.554 -0.099 2.003 -5.585 -0.948 0.714
H17 6.168 0.848 4.235 -2.483 -0.341 0.006
H18 1.997 0.957 4.450 1.000 -1.367 -1.125
H19 2.348 -0.801 4.413 0.427 1.549 -1.388
H20 3.860 0.631 1.559 0.924 -0.024 -0.489
H21 2.521 0.419 -0.876 2.082 1.263 -5.076
H22 -1.845 0.652 0.727 -0.696 0.589 1.746
H23 -3.691 0.347 -1.003 -2.845 0.785 0.594
H24 -5.124 -0.393 -4.229 0.504 0.082 2.358
H25 -5.041 -0.849 -2.417 0.516 -0.650 0.099
H26 -4.787 0.869 -2.902 0.779 -2.101 -0.540
H27 -0.937 -1.254 -3.731 1.239 -3.983 -7.672
H28 0.984 -0.859 -2.082 9.904 -2.140 -1.610

# CC(C)(C)CC(O)(O)C1CC1

Energy above the relaxed shape: 0.363 eV

atom x y z Fx Fy Fz
C1 0.719 -2.585 -1.057 0.210 -0.308 0.065
C2 0.017 -1.195 -1.171 -0.993 -2.337 1.694
C3 0.664 -0.403 -2.231 1.943 0.451 -0.229
C4 -1.445 -1.466 -1.537 -0.413 -1.262 -0.968
C5 0.065 -0.633 0.265 1.090 1.635 -0.315
C6 -0.207 0.901 0.445 1.147 -0.484 -0.624
O7 0.917 1.712 0.017 -0.521 -1.019 -0.986
O8 -1.342 1.250 -0.332 0.295 0.154 0.818
C9 -0.365 1.195 1.904 -1.171 0.389 -0.330
C10 -0.137 2.597 2.415 0.191 -0.419 -0.420
C11 0.773 1.467 2.799 -0.870 0.169 0.719
H12 1.806 -2.481 -0.801 -0.870 -0.010 -0.251
H13 0.248 -3.211 -0.258 0.326 0.551 -0.616
H14 0.635 -3.146 -2.013 0.080 0.341 0.525
H15 1.728 -0.177 -1.966 -0.723 -0.050 -0.185
H16 0.717 -0.954 -3.163 -0.140 -0.177 -0.169
H17 0.135 0.505 -2.418 -0.356 0.771 -0.203
H18 -1.987 -2.114 -0.805 0.587 0.557 -0.385
H19 -1.492 -2.007 -2.521 0.112 0.348 0.785
H20 -2.005 -0.559 -1.679 -0.183 0.400 0.157
H21 1.086 -0.797 0.673 -0.565 0.178 -0.126
H22 -0.624 -1.154 0.915 -0.251 -0.274 -0.041
H23 1.068 1.462 -0.923 -0.096 0.391 1.083
H24 -1.563 2.142 -0.031 -0.089 -0.096 -0.195
H25 -1.232 0.704 2.316 0.009 -0.221 0.168
H26 0.231 3.289 1.694 0.319 0.332 -0.257
H27 -0.809 3.002 3.124 -0.511 0.148 0.597
H28 0.690 1.088 3.797 0.081 -0.083 0.287
H29 1.727 1.492 2.385 1.365 -0.075 -0.597

# C=C[C@H](CF)OC/C=C\CN

Energy above the relaxed shape: 0.294 eV

atom x y z Fx Fy Fz
C1 -0.289 1.516 1.472 0.048 0.008 0.040
C2 -1.129 1.387 0.448 -0.036 0.025 -0.012
C3 -0.673 1.278 -0.977 -0.072 0.486 -0.180
C4 -1.075 2.487 -1.789 0.044 0.059 0.065
F5 -2.433 2.728 -1.667 -0.013 -0.003 0.002
O6 -1.227 0.153 -1.635 0.398 0.667 0.476
C7 -0.819 -1.018 -0.985 -2.534 -3.228 -2.945
C8 0.593 -1.365 -1.144 0.944 0.422 0.389
C9 1.403 -1.783 -0.166 0.167 -0.068 -0.023
C10 1.032 -2.066 1.256 0.037 0.081 0.018
N11 2.029 -1.466 2.146 -0.008 -0.015 -0.024
H12 0.783 1.532 1.313 -0.021 0.000 -0.002
H13 -0.642 1.626 2.488 0.000 0.000 -0.022
H14 -2.201 1.376 0.605 -0.007 -0.001 0.000
H15 0.424 1.227 -0.995 -0.005 -0.006 -0.015
H16 -0.860 2.313 -2.842 0.005 -0.002 -0.016
H17 -0.546 3.369 -1.431 -0.006 0.013 -0.020
H18 -1.217 -1.127 -0.005 -0.050 0.319 0.999
H19 -1.437 -1.834 -1.607 1.213 1.384 1.277
H20 1.012 -1.212 -2.133 -0.075 -0.008 -0.005
H21 2.449 -1.952 -0.394 -0.017 -0.129 -0.021
H22 1.065 -3.145 1.417 -0.003 -0.014 -0.010
H23 0.010 -1.741 1.464 -0.007 -0.001 0.005
H24 1.947 -0.459 2.120 -0.001 0.010 0.004
H25 1.859 -1.747 3.101 0.000 -0.003 0.020

# C[S@](=O)[C@@H]1CCC=C[C@@H]1c1ccccc1

Energy above the relaxed shape: 3.315 eV

atom x y z Fx Fy Fz
C1 0.602 2.640 2.381 -1.342 0.294 1.668
S2 1.092 1.113 1.570 -5.501 -0.172 1.470
O3 2.422 1.331 1.195 5.353 0.600 -1.780
C4 -0.004 1.347 0.051 0.373 -6.566 4.012
C5 -1.435 1.120 0.417 0.256 0.293 -1.570
C6 -2.252 1.464 -0.817 0.923 2.846 -0.539
C7 -1.627 1.003 -2.088 -3.804 1.168 0.609
C8 -0.493 0.464 -2.150 7.770 -3.569 -1.876
C9 0.521 0.364 -0.952 -0.755 -1.563 -1.776
C10 0.674 -1.160 -0.479 -1.726 3.491 -1.915
C11 1.869 -1.543 -0.044 2.791 -1.586 1.516
C12 1.970 -2.888 0.460 4.825 3.299 -0.326
C13 0.946 -3.663 0.342 -3.733 -6.936 0.994
C14 -0.320 -3.322 -0.178 9.201 6.288 0.263
C15 -0.392 -2.050 -0.623 -2.887 1.666 -0.265
H16 -0.460 2.574 2.745 0.748 -0.014 -0.658
H17 0.717 3.539 1.760 0.196 -0.386 0.091
H18 1.144 2.733 3.352 0.104 -0.078 -1.012
H19 0.199 2.238 -0.208 1.263 6.653 -2.161
H20 -1.572 0.105 0.686 -0.174 -1.153 0.194
H21 -1.729 1.697 1.242 -0.459 0.917 1.050
H22 -2.379 2.607 -0.948 0.192 -1.499 0.566
H23 -3.219 1.101 -0.726 -1.936 -0.785 0.063
H24 -2.164 1.038 -2.995 -0.977 0.272 -0.696
H25 -0.027 -0.008 -3.173 -1.412 1.329 2.463
H26 1.535 0.678 -1.287 -0.743 -0.126 0.120
H27 2.759 -0.880 -0.034 -0.909 -0.426 0.110
H28 2.961 -3.271 0.821 -1.197 0.487 -0.281
H29 1.029 -4.788 0.697 -0.012 2.353 -0.612
H30 -1.038 -3.871 -0.161 -8.103 -6.605 0.028
H31 -1.411 -1.656 -0.963 1.675 -0.490 0.250